## Reaction thermochemistry, calculated (isolated molecules, 298.15 K, from a machine-learned potential, ±4 kJ/mol)

reaction: ΔH (kJ/mol), Gibbs energy of reaction (kJ/mol)
- C[Si](C)(C)CC(=O)N=Cc1ccc(F)cc1 + ClCl ⇌ C[Si](C)(C)CC(=O)N=Cc1ccc(F)c(Cl)c1 + Cl: -110, -107
- C[Si](C)(C)CC(=O)N=Cc1ccc(F)cc1 + O[N+](=O)[O-] ⇌ C[Si](C)(C)CC(=O)N=Cc1ccc(F)cc1[N+](=O)[O-] + O: -100, -92
- OCN(c1nnn[nH]1)C(O)(CO)SCF + OO ⇌ O=S(CF)C(O)(CO)N(CO)c1nnn[nH]1 + O: -186, -180
- OCN(c1nnn[nH]1)C(O)(CO)SCF ⇌ O=CC(O)(SCF)N(CO)c1nnn[nH]1 + [H][H]: 94, 57
- CSCC(C)CCc1ccccc1 + O[N+](=O)[O-] ⇌ CSCC(C)CCc1cccc([N+](=O)[O-])c1 + O: -126, -119
- CSCC(C)CCc1ccccc1 + ClCl ⇌ CSCC(C)C(Cl)Cc1ccccc1 + Cl: -129, -127
- C#Cc1cccc(NC(=O)CC(=O)O)c1 + ClCl ⇌ C#Cc1cc(NC(=O)CC(=O)O)ccc1Cl + Cl: -117, -115
- C#Cc1cccc(NC(=O)CC(=O)O)c1 + ClCl ⇌ C#Cc1cccc(NC(=O)C(Cl)C(=O)O)c1 + Cl: -89, -86
- CS(=O)(=O)c1ccc2cccc(S)c2c1 + O[N+](=O)[O-] ⇌ CS(=O)(=O)c1cc2c(S)cccc2cc1[N+](=O)[O-] + O: -96, -89
- CS(=O)(=O)c1ccc2cccc(S)c2c1 + O[N+](=O)[O-] ⇌ CS(=O)(=O)c1ccc2cccc(S)c2c1[N+](=O)[O-] + O: -66, -56